Bonds broken and formed, calculated (gas phase, 298.15 K, bond dissociation enthalpies in kJ/mol, machine-learned potential, ±1.9 kJ/mol):

CCC(=O)C(=O)F + F -> O=C(F)C(=O)F + CC
Broken: C-C in CCC(=O)C(=O)F 363, F-H in F 570
Formed: C-F in O=C(F)C(=O)F 486, C-H in CC 423
ΔH = 933 - 909 = 24 kJ/mol